Distorted molecules, computed positions (Å) and forces (kJ/mol/Å, ±0.9). Atoms in the order of the SMILES, hydrogens last

## CC(=O)NNC(=O)NC(F)F

Energy above the relaxed shape: 554.9 kJ/mol

Positions:
C1 -1.889 -0.096 -2.314
C2 -0.780 0.185 -1.744
O3 -0.239 1.285 -1.704
N4 -0.029 -0.648 -0.954
N5 1.354 -0.399 -0.571
C6 1.464 0.145 0.752
O7 2.441 0.689 0.955
N8 0.511 -0.142 1.459
C9 0.690 0.378 2.899
F10 -0.415 1.335 3.300
F11 0.409 -0.668 3.864
H12 -2.304 -1.236 -1.917
H13 -1.671 -0.281 -3.378
H14 -2.814 0.438 -2.392
H15 -0.251 -1.598 -1.301
H16 1.925 0.154 -1.285
H17 -0.234 -0.485 1.268
H18 1.546 0.785 3.039

Forces:
C1 -947.7 -770.7 -470.1
C2 1043.7 610.3 650.6
O3 -90.2 208.3 -157.7
N4 -19.6 -419.5 -55.3
N5 -164.3 1.9 -207.6
C6 84.9 -200.6 -915.1
O7 649.7 394.3 264.7
N8 495.1 517.6 1316.9
C9 -992.4 -381.9 -2.2
F10 291.8 -206.9 -165.4
F11 108.2 191.2 -244.3
H12 109.6 277.5 -108.1
H13 1.4 -17.9 6.3
H14 19.0 120.5 80.7
H15 109.8 9.7 99.0
H16 -140.3 -76.2 138.7
H17 -1085.5 -511.6 -320.7
H18 526.9 254.0 89.6

## CC/C=C/C(=O)Cc1ccc(C(F)(F)F)cc1

Energy above the relaxed shape: 61.0 kJ/mol

Positions:
C1 -0.503 -2.438 -2.574
C2 -1.648 -1.456 -2.821
C3 -1.680 -0.412 -1.672
C4 -1.504 0.928 -2.059
C5 -1.461 1.992 -1.039
O6 -1.231 3.143 -1.365
C7 -1.657 1.641 0.426
C8 -0.389 1.087 1.029
C9 -0.399 -0.109 1.745
C10 0.767 -0.615 2.305
C11 1.960 0.079 2.146
C12 3.212 -0.436 2.790
F13 4.308 -0.079 2.111
F14 3.358 0.036 4.036
F15 3.216 -1.771 2.880
C16 1.988 1.275 1.436
C17 0.817 1.773 0.881
H18 -0.578 -2.882 -1.583
H19 -0.517 -3.243 -3.307
H20 0.458 -1.931 -2.641
H21 -1.563 -1.017 -3.815
H22 -2.598 -1.995 -2.786
H23 -1.781 -0.697 -0.765
H24 -1.363 1.276 -3.076
H25 -1.933 2.567 0.928
H26 -2.470 0.927 0.550
H27 -1.327 -0.651 1.868
H28 0.750 -1.542 2.858
H29 2.918 1.810 1.314
H30 0.837 2.701 0.324

Forces:
C1 -2.1 -3.9 -12.8
C2 -13.2 3.9 156.0
C3 119.3 403.3 -928.8
C4 -42.6 -228.0 200.7
C5 1.7 7.9 -22.7
O6 1.1 10.2 3.3
C7 0.6 1.9 2.7
C8 -0.7 -1.8 2.4
C9 0.7 2.2 -2.7
C10 3.0 0.8 0.9
C11 -0.1 -1.3 1.2
C12 -1.2 0.4 -2.1
F13 0.8 0.0 -0.8
F14 0.1 0.8 2.4
F15 -0.2 -1.2 0.0
C16 -3.3 0.2 -1.2
C17 3.1 0.2 1.5
H18 -0.4 -2.6 0.9
H19 2.7 -3.1 -0.3
H20 0.6 0.5 0.6
H21 -0.4 30.9 27.4
H22 1.3 -8.7 -9.2
H23 -65.1 -178.7 577.9
H24 -3.3 -34.2 1.5
H25 0.2 -0.4 0.2
H26 0.1 1.1 1.3
H27 -2.1 -0.8 0.9
H28 0.0 -0.3 -0.6
H29 0.3 -0.1 -0.1
H30 -0.5 0.6 -0.4